Calculated conformers of NC/C=N/OC(=O)Cc1ccco1 (gas phase, atoms numbered as in the SMILES, hydrogens last, machine-learned potential, ±0.004 eV):

conformer,shape,ΔE (eV)
1,H14-N1-C2-C3 -63°; N1-C2-C3-N4 0°; C3-N4-O5-C6 170°; N4-O5-C6-O7 179°; O5-C6-C8-C9 -66°,0.000
2,H14-N1-C2-C3 -57°; N1-C2-C3-N4 0°; C3-N4-O5-C6 175°; N4-O5-C6-O7 -2°; O5-C6-C8-C9 35°,0.014
3,H14-N1-C2-C3 58°; N1-C2-C3-N4 -1°; C3-N4-O5-C6 -179°; N4-O5-C6-O7 -3°; O5-C6-C8-C9 -79°,0.023
4,H14-N1-C2-C3 -56°; N1-C2-C3-N4 0°; C3-N4-O5-C6 -176°; N4-O5-C6-O7 -2°; O5-C6-C8-C9 -60°,0.024
5,H14-N1-C2-C3 -59°; N1-C2-C3-N4 -1°; C3-N4-O5-C6 176°; N4-O5-C6-O7 -4°; O5-C6-C8-C9 -97°,0.029